## Calculated bond lengths and angles (gas phase, atoms numbered as in the SMILES, hydrogens last)

### COCCC(=O)/C=C/[C@H]1CO1

{"bond": "C1-O2", "length_angstrom": 1.408}
{"bond": "O2-C3", "length_angstrom": 1.411}
{"bond": "C3-C4", "length_angstrom": 1.509}
{"bond": "C4-C5", "length_angstrom": 1.507}
{"bond": "C5=O6", "length_angstrom": 1.216}
{"bond": "C5-C7", "length_angstrom": 1.486}
{"bond": "C7=C8", "length_angstrom": 1.335}
{"bond": "C8-C9", "length_angstrom": 1.474}
{"bond": "C9-C10", "length_angstrom": 1.470}
{"bond": "C10-O11", "length_angstrom": 1.426}
{"bond": "O11-C9", "length_angstrom": 1.424}

{"angle": "C1-O2-C3", "value_degrees": 111.3}
{"angle": "O2-C3-C4", "value_degrees": 107.7}
{"angle": "C3-C4-C5", "value_degrees": 112.9}
{"angle": "C4-C5-O6", "value_degrees": 121.9}
{"angle": "C4-C5-C7", "value_degrees": 116.0}
{"angle": "O6-C5-C7", "value_degrees": 122.1}
{"angle": "C5-C7-C8", "value_degrees": 120.7}
{"angle": "C7-C8-C9", "value_degrees": 123.6}
{"angle": "C8-C9-C10", "value_degrees": 120.8}
{"angle": "C8-C9-O11", "value_degrees": 116.8}
{"angle": "C10-C9-O11", "value_degrees": 59.0}
{"angle": "C9-C10-O11", "value_degrees": 58.9}
{"angle": "C10-O11-C9", "value_degrees": 62.1}

### Clc1ccc(N2C[C@H]2Cl)cc1

{"bond": "Cl1-C2", "length_angstrom": 1.732}
{"bond": "C2:C3", "length_angstrom": 1.389}
{"bond": "C3:C4", "length_angstrom": 1.388}
{"bond": "C4:C5", "length_angstrom": 1.394}
{"bond": "C5-N6", "length_angstrom": 1.413}
{"bond": "N6-C7", "length_angstrom": 1.463}
{"bond": "C7-C8", "length_angstrom": 1.478}
{"bond": "C8-Cl9", "length_angstrom": 1.750}
{"bond": "C5:C10", "length_angstrom": 1.392}
{"bond": "C10:C11", "length_angstrom": 1.390}
{"bond": "C11:C2", "length_angstrom": 1.387}
{"bond": "C8-N6", "length_angstrom": 1.431}

{"angle": "Cl1-C2-C3", "value_degrees": 119.5}
{"angle": "Cl1-C2-C11", "value_degrees": 119.6}
{"angle": "C3-C2-C11", "value_degrees": 120.9}
{"angle": "C2-C3-C4", "value_degrees": 119.5}
{"angle": "C3-C4-C5", "value_degrees": 120.3}
{"angle": "C4-C5-N6", "value_degrees": 119.5}
{"angle": "C4-C5-C10", "value_degrees": 119.7}
{"angle": "N6-C5-C10", "value_degrees": 120.6}
{"angle": "C5-N6-C7", "value_degrees": 119.8}
{"angle": "C5-N6-C8", "value_degrees": 118.0}
{"angle": "C7-N6-C8", "value_degrees": 61.4}
{"angle": "N6-C7-C8", "value_degrees": 58.3}
{"angle": "C7-C8-Cl9", "value_degrees": 121.7}
{"angle": "C7-C8-N6", "value_degrees": 60.3}